Computed bond lengths and angles (isolated molecules, atoms numbered as in the SMILES, hydrogens last)

COCCOC(=O)/C=C\c1ccc(F)cc1

bond: length (Å)
- C1-O2: 1.409
- O2-C3: 1.408
- C3-C4: 1.501
- C4-O5: 1.434
- O5-C6: 1.340
- C6=O7: 1.208
- C6-C8: 1.479
- C8=C9: 1.343
- C9-C10: 1.470
- C10:C11: 1.397
- C11:C12: 1.387
- C12:C13: 1.383
- C13-F14: 1.344
- C13:C15: 1.383
- C15:C16: 1.389
- C16:C10: 1.398

angle: value (degrees)
- C1-O2-C3: 111.3
- O2-C3-C4: 108.9
- C3-C4-O5: 107.3
- C4-O5-C6: 115.0
- O5-C6-O7: 123.3
- O5-C6-C8: 114.2
- O7-C6-C8: 122.4
- C6-C8-C9: 130.0
- C8-C9-C10: 131.0
- C9-C10-C11: 123.1
- C9-C10-C16: 118.2
- C11-C10-C16: 118.6
- C10-C11-C12: 120.8
- C11-C12-C13: 118.8

COCCOC(=O)/C=C/c1ccc(N)cc1

bond: length (Å)
- C1-O2: 1.408
- O2-C3: 1.408
- C3-C4: 1.506
- C4-O5: 1.432
- O5-C6: 1.348
- C6=O7: 1.209
- C6-C8: 1.471
- C8=C9: 1.341
- C9-C10: 1.457
- C10:C11: 1.401
- C11:C12: 1.382
- C12:C13: 1.400
- C13-N14: 1.391
- C13:C15: 1.395
- C15:C16: 1.386
- C16:C10: 1.398

angle: value (degrees)
- C1-O2-C3: 111.4
- O2-C3-C4: 108.8
- C3-C4-O5: 112.1
- C4-O5-C6: 115.3
- O5-C6-O7: 123.5
- O5-C6-C8: 110.5
- O7-C6-C8: 126.0
- C6-C8-C9: 119.8
- C8-C9-C10: 127.0
- C9-C10-C11: 123.2
- C9-C10-C16: 119.1
- C11-C10-C16: 117.6
- C10-C11-C12: 121.2
- C11-C12-C13: 120.7

COCOC(=O)/C=C/C(F)(F)F

bond: length (Å)
- C1-O2: 1.421
- O2-C3: 1.373
- C3-O4: 1.443
- O4-C5: 1.344
- C5=O6: 1.204
- C5-C7: 1.485
- C7=C8: 1.329
- C8-C9: 1.492
- C9-F10: 1.338
- C9-F11: 1.333
- C9-F12: 1.338

angle: value (degrees)
- C1-O2-C3: 113.9
- O2-C3-O4: 111.5
- C3-O4-C5: 117.3
- O4-C5-O6: 125.3
- O4-C5-C7: 110.0
- O6-C5-C7: 124.7
- C5-C7-C8: 119.5
- C7-C8-C9: 122.8
- C8-C9-F10: 110.8
- C8-C9-F11: 112.9
- C8-C9-F12: 110.8
- F10-C9-F11: 107.6
- F10-C9-F12: 107.1
- F11-C9-F12: 107.5

COCOC(=O)/C=C/C(N)=O

bond: length (Å)
- C1-O2: 1.419
- O2-C3: 1.377
- C3-O4: 1.435
- O4-C5: 1.351
- C5=O6: 1.203
- C5-C7: 1.481
- C7=C8: 1.332
- C8-C9: 1.491
- C9-N10: 1.359
- C9=O11: 1.216

angle: value (degrees)
- C1-O2-C3: 112.9
- O2-C3-O4: 111.6
- C3-O4-C5: 115.6
- O4-C5-O6: 124.5
- O4-C5-C7: 110.4
- O6-C5-C7: 125.2
- C5-C7-C8: 120.1
- C7-C8-C9: 120.3
- C8-C9-N10: 114.2
- C8-C9-O11: 122.9
- N10-C9-O11: 122.9

COCOC(=O)/C=C/CC(=O)O

bond: length (Å)
- C1-O2: 1.420
- O2-C3: 1.377
- C3-O4: 1.437
- O4-C5: 1.348
- C5=O6: 1.207
- C5-C7: 1.476
- C7=C8: 1.334
- C8-C9: 1.492
- C9-C10: 1.507
- C10=O11: 1.201
- C10-O12: 1.348

angle: value (degrees)
- C1-O2-C3: 113.9
- O2-C3-O4: 111.8
- C3-O4-C5: 117.2
- O4-C5-O6: 124.4
- O4-C5-C7: 112.7
- O6-C5-C7: 123.0
- C5-C7-C8: 123.9
- C7-C8-C9: 122.9
- C8-C9-C10: 112.2
- C9-C10-O11: 125.8
- C9-C10-O12: 111.1
- O11-C10-O12: 123.0

COCOC(=O)/C=C/CCO

bond: length (Å)
- C1-O2: 1.419
- O2-C3: 1.370
- C3-O4: 1.443
- O4-C5: 1.342
- C5=O6: 1.208
- C5-C7: 1.479
- C7=C8: 1.335
- C8-C9: 1.492
- C9-C10: 1.527
- C10-O11: 1.414

angle: value (degrees)
- C1-O2-C3: 113.0
- O2-C3-O4: 108.2
- C3-O4-C5: 114.4
- O4-C5-O6: 123.3
- O4-C5-C7: 111.0
- O6-C5-C7: 125.6
- C5-C7-C8: 120.4
- C7-C8-C9: 124.4
- C8-C9-C10: 110.8
- C9-C10-O11: 112.1